## Acidities, computed (isolated molecules, 298.15 K, from a machine-learned potential, ±0.5 kcal/mol)

### CS(=O)(=O)CC(=O)Nc1cccc(C(N)=O)c1

ion formed: atom, deprotonation enthalpy (kcal/mol)
- CS(=O)(=O)CC(=O)[N-]c1cccc(C(N)=O)c1: N, 330.9
- CS(=O)(=O)[CH-]C(=O)Nc1cccc(C(N)=O)c1: C, 331.9
- [CH2-]S(=O)(=O)CC(=O)Nc1cccc(C(N)=O)c1: C, 349.0
- CS(=O)(=O)CC(=O)Nc1cccc(C([NH-])=O)c1: N, 349.1

### CC(=O)NCC(O)CCO

- CC(=O)[N-]CC(O)CCO: N, 350.1
- CC(=O)NCC([O-])CCO: O, 354.2
- [CH2-]C(=O)NCC(O)CCO: C, 359.9

### CC(=O)OC=[N+]=[N-]

- [CH2-]C(=O)OC=[N+]=[N-]: C, 359.3

### CC(=O)CC=Cc1cccc(C)c1

- CC(=O)[CH-]C=Cc1cccc(C)c1: C, 344.3
- [CH2-]C(=O)CC=Cc1cccc(C)c1: C, 361.2

### CS(=O)(=O)c1ncc(CO)cn1

- CS(=O)(=O)c1ncc(C[O-])cn1: O, 350.8
- [CH2-]S(=O)(=O)c1ncc(CO)cn1: C, 360.7

### CS(=O)(=O)CP(=O)(O)O

- CS(=O)(=O)CP(=O)([O-])O: O, 318.2
- CS(=O)(=O)[CH-]P(=O)(O)O: C, 338.5
- [CH2-]S(=O)(=O)CP(=O)(O)O: C, 351.8